## Reaction thermochemistry (computed, isolated molecules, 298.15 K, from a machine-learned potential, ±0.03 eV)

reaction                                       type                                           heat of reaction (eV)  ΔG (eV)  log10 K
C=Cc1cc(OC)[nH]n1 + C → C=C + COc1cc(C)n[nH]1  exchange of groups with methane                0.310                  0.254    -4.3
C=Cc1cc(OC)[nH]n1 + Br → COc1cc(CCBr)n[nH]1    addition of hydrogen bromide to the C=C bond   -0.631                 -0.166   2.8
NC(=O)C=CCC(N)=O + Cl → NC(=O)CC(Cl)CC(N)=O    addition of hydrogen chloride to the C=C bond  -0.662                 -0.170   2.9
NC(=O)C=CCC(N)=O + O → N + NC(=O)C=CCC(=O)O    hydrolysis of the C(=O)-N bond                 0.109                  0.135    -2.3